Reaction energies, calculated (gas phase, 298.15 K, from a machine-learned potential, ±0.8 kcal/mol)

reaction: type; reaction enthalpy (kcal/mol)
- COc1cc2cccc(F)c2[nH]1 + nitric acid, O[N+](=O)[O-] → COc1cc2ccc([N+](=O)[O-])c(F)c2[nH]1 + water, O: nitration of the aromatic ring with nitric acid; -25.6
- COc1cc2cccc(F)c2[nH]1 + chlorine, ClCl → Fc1cccc2cc(OCCl)[nH]c12 + hydrogen chloride, Cl: chlorination of a saturated carbon; -28.8
- COc1cc2cccc(F)c2[nH]1 + nitric acid, O[N+](=O)[O-] → COc1cc2cc([N+](=O)[O-])cc(F)c2[nH]1 + water, O: nitration of the aromatic ring with nitric acid; -31.7
- COc1cc2cccc(F)c2[nH]1 + chlorine, ClCl → COc1cc2cc(Cl)cc(F)c2[nH]1 + hydrogen chloride, Cl: chlorination of the aromatic ring; -28.9
- COc1cc2cccc(F)c2[nH]1 + chlorine, ClCl → COc1cc2c(Cl)ccc(F)c2[nH]1 + hydrogen chloride, Cl: chlorination of the aromatic ring; -29.8
- COc1cc2cccc(N(C)C)c2[nH]1 + nitric acid, O[N+](=O)[O-] → COc1cc2cc([N+](=O)[O-])cc(N(C)C)c2[nH]1 + water, O: nitration of the aromatic ring with nitric acid; -33.6
- COc1cc2cccc(N(C)C)c2[nH]1 + chlorine, ClCl → CN(C)c1cccc2cc(OCCl)[nH]c12 + hydrogen chloride, Cl: chlorination of a saturated carbon; -29.2
- COc1cc2cccc(N(C)C)c2[nH]1 + chlorine, ClCl → COc1[nH]c2c(N(C)C)cccc2c1Cl + hydrogen chloride, Cl: chlorination of the aromatic ring; -24.7
- COc1cc2cccc(N(C)C)c2[nH]1 + nitric acid, O[N+](=O)[O-] → COc1[nH]c2c(N(C)C)cccc2c1[N+](=O)[O-] + water, O: nitration of the aromatic ring with nitric acid; -27.9
- COc1cc2cccc(N(C)C)c2[nH]1 + chlorine, ClCl → COc1cc2cc(Cl)cc(N(C)C)c2[nH]1 + hydrogen chloride, Cl: chlorination of the aromatic ring; -29.9
- COc1cc2cccc(N(C)C)c2[nH]1 + chlorine, ClCl → COc1cc2cccc(N(C)CCl)c2[nH]1 + hydrogen chloride, Cl: chlorination of a saturated carbon; -33.2